# Reaction thermochemistry (computed, gas phase, 298.15 K, from a machine-learned potential, ±4 kJ/mol)

reaction: ΔH (kJ/mol); Gibbs energy of reaction (kJ/mol)
- CSCN(CNC(C)=O)c1nnno1 + water (O) -> acetic acid (CC(=O)O) + CSCN(CN)c1nnno1: 23.4; 17.3
- CSCN(CNC(C)=O)c1nnno1 + hydrogen peroxide (OO) -> CC(=O)NCN(CS(C)=O)c1nnno1 + water (O): -212.7; -202.5
- CSCN(CNC(C)=O)c1nnno1 + chlorine (ClCl) -> CC(=O)NCN(CSCCl)c1nnno1 + hydrogen chloride (Cl): -108.8; -104.4
- CSCN(CNC(C)=O)c1nnno1 + methane (C) -> ethane (CC) + CSCN(CNC=O)c1nnno1: 50.2; 47.0
- CSCN(CNC(C)=O)c1nnno1 + chlorine (ClCl) -> CSCN(c1nnno1)C(Cl)NC(C)=O + hydrogen chloride (Cl): -103.5; -99.7